## Geometry (calculated, gas phase, Å, at the energy minimum)

42
C16H18N5O2P
H -0.593 0.403 6.162
N -0.085 0.147 2.979
C -1.965 -2.268 1.030
H 3.512 -0.919 -2.873
P 3.220 0.381 -0.824
H -2.434 0.250 -0.644
C -0.757 0.000 5.174
H -1.460 -0.633 -2.597
H 0.137 2.080 -4.227
C -1.810 -1.444 3.619
N 0.021 0.556 4.209
C 3.473 -1.148 -1.809
N 0.539 1.172 -1.152
H -0.609 1.380 0.578
C -0.978 -0.829 2.659
C -0.326 1.610 -2.134
H -2.067 -2.631 0.017
H -2.146 2.333 -2.852
H 4.385 1.489 -2.659
N -2.705 -2.429 3.323
C 0.451 1.739 -3.255
C -2.613 0.612 -1.663
C -0.278 -0.711 0.157
H -2.280 -1.421 5.722
O -2.398 -0.415 -2.603
H 5.486 1.041 -1.326
C 4.506 1.446 -1.577
C -1.675 -0.990 4.938
H -3.475 -3.591 1.837
H -1.949 2.580 -1.124
H -3.671 0.863 -1.723
N 1.749 1.385 -2.999
C 0.175 0.742 0.171
C 1.778 1.031 -1.728
H 4.435 2.452 -1.167
H 4.404 -1.622 -1.498
C -1.782 1.867 -1.937
O -0.064 -1.417 -0.804
H 1.030 0.825 0.840
H 2.651 -1.836 -1.618
C -2.763 -2.809 2.069
C -1.068 -1.271 1.308

Structure: CP(C)c1ncc(CCO)n1CC(=O)c1ccnc2ccnnc12

32
C13H10N6O3
N 0.494 3.081 2.181
C -2.639 0.796 0.574
H 0.413 -0.461 -0.650
O -3.364 -0.935 -2.879
H 2.366 -3.059 1.578
C 2.457 -2.118 1.054
C 2.234 0.259 1.010
C -2.085 -0.812 -2.479
H 1.751 -0.933 2.718
N -1.044 -0.832 -3.332
H -3.351 -1.041 -3.835
C 2.111 -0.936 1.699
N -0.727 3.588 2.181
N 0.063 -0.703 -2.635
N -0.290 -0.611 -1.358
O -3.746 1.281 0.537
C 0.663 1.874 1.633
H 2.787 1.261 -0.796
C -1.635 -0.668 -1.188
C 3.043 -0.882 -0.931
C 2.919 -2.093 -0.259
C 2.702 0.309 -0.294
C -1.496 1.617 1.114
H 3.387 -0.859 -1.954
H 3.179 -3.014 -0.759
H -1.764 -1.135 0.882
N -0.275 1.092 1.109
C -1.722 2.882 1.643
C -2.350 -0.621 0.118
O 1.937 1.460 1.654
H -2.704 3.327 1.651
H -3.313 -1.115 0.011

Structure: O=C(Cc1[nH]nnc1O)c1cnnc(Oc2ccccc2)n1

41
C21H17NO2
H -4.532 -1.901 -0.158
H 2.737 5.639 2.841
H 5.116 5.077 3.219
C -2.964 -1.520 2.814
C 2.359 3.894 1.652
C -2.796 -2.222 -1.440
H -3.892 -0.955 2.766
O -2.570 -1.941 1.502
C 2.024 1.864 0.297
C 4.492 4.422 2.627
C -1.925 -1.442 -0.699
H -2.192 -0.898 3.259
C 4.236 2.414 1.317
C -4.145 -2.534 -0.947
C 1.061 -1.287 -2.945
H -3.071 -3.250 -3.321
C 1.517 0.011 -0.965
C -0.232 -1.594 -2.457
H 1.360 -1.681 -3.907
C -1.137 -2.386 -3.203
H -0.834 -2.743 -4.179
H -0.013 0.096 0.511
H 0.983 2.186 0.189
C 1.924 -0.518 -2.214
H 2.917 -0.288 -2.572
N 2.449 0.797 -0.262
C 3.156 4.739 2.415
C -0.632 -1.095 -1.191
H 4.635 1.508 0.883
H -5.908 -3.679 -0.988
H 1.317 4.134 1.482
C -4.920 -3.527 -1.396
C -2.380 -2.679 -2.718
C 0.272 -0.287 -0.459
C -2.322 -0.936 0.649
C 2.891 2.729 1.099
H -4.591 -4.216 -2.160
H -3.099 -2.433 3.382
O -2.395 0.228 0.957
H 6.069 3.014 2.244
C 5.030 3.258 2.077

Structure: C=Cc1ccc2ccc(/N=C/c3ccccc3)cc2c1C(=O)OC